## Calculated deprotonation enthalpies of CC=CC(=O)O (gas phase, 298.15 K, ±1.8 kJ/mol)

ion formed	atom	deprotonation enthalpy (kJ/mol)
CC=CC(=O)[O-]	O	1448